# Geometry, calculated (isolated molecules, Å, at the energy minimum)

18
C5H9NO2Si
H -1.08 -2.41 0.03
H 3.09 -1.66 -1.28
C -1.03 -0.32 0.24
H 1.30 -0.49 -2.52
O -0.89 0.85 -0.45
C -1.29 1.85 0.39
N 2.34 0.63 -0.46
H -1.24 2.84 -0.02
C -0.61 -1.56 -0.46
O 0.79 -1.78 -0.42
H -2.05 1.91 2.42
H 2.98 0.63 0.32
C -1.52 -0.07 1.49
H 1.69 1.39 -0.39
C -1.68 1.35 1.58
H -1.72 -0.81 2.24
H -0.96 -1.52 -1.50
Si 1.89 -0.83 -1.20
SMILES: N[SiH2]OCc1ccco1

18
C5H7F2N2OP
H 0.88 0.06 2.12
F -2.28 1.50 0.44
O -1.16 -2.49 -0.82
H 1.62 1.65 1.89
H -3.51 0.56 -0.82
H 2.74 -0.84 -1.17
C -2.46 0.80 -0.71
C -1.61 -0.43 -0.69
P 1.09 0.68 -0.25
N 0.05 -1.87 -0.59
F -2.08 1.60 -1.73
C -0.21 -0.59 -0.49
N -2.17 -1.59 -0.88
C 0.84 0.98 1.54
H -0.12 1.46 1.71
C 2.55 -0.43 -0.18
H 2.42 -1.24 0.53
H 3.40 0.18 0.11
SMILES: CP(C)c1nonc1C(F)F